Conformers, computed (gas phase, atoms numbered as in the SMILES, hydrogens last, from a machine-learned potential, ±0.4 kJ/mol)

C[Si](C)(C)[C@H]1CC[C@H](OCCO)[C@@H]2CC[C@H]21

conformer	shape	energy above the lowest (kJ/mol)
1	C1-Si2-C5-C6 -78°; C7-C8-O9-C10 83°; C8-O9-C10-C11 85°; O9-C10-C11-O12 55°; C10-C11-O12-H36 -44°; Si2 on C5 axial; O9 on C8 axial; C14 on C13 equatorial; C15 on C16 equatorial; hydrogen bond O12-H···O9 2.28 Å	0.0
2	C1-Si2-C5-C6 55°; C7-C8-O9-C10 159°; C8-O9-C10-C11 172°; O9-C10-C11-O12 -60°; C10-C11-O12-H36 52°	0.8
3	C1-Si2-C5-C6 174°; C7-C8-O9-C10 158°; C8-O9-C10-C11 -88°; O9-C10-C11-O12 -56°; C10-C11-O12-H36 44°; hydrogen bond O12-H···O9 2.27 Å	5.0
4	C1-Si2-C5-C6 44°; C7-C8-O9-C10 152°; C8-O9-C10-C11 171°; O9-C10-C11-O12 179°; C10-C11-O12-H36 179°; Si2 on C5 axial; O9 on C8 axial; C14 on C13 equatorial; C15 on C16 equatorial	8.3

C[Si](C)(C)[C@H]1CC[C@H](OCCO)[C@@H]2CC[C@@H]21

conformer	shape	energy above the lowest (kJ/mol)
1	C1-Si2-C5-C6 63°; C7-C8-O9-C10 171°; C8-O9-C10-C11 -169°; O9-C10-C11-O12 60°; C10-C11-O12-H36 -50°	0.0
2	C1-Si2-C5-C6 -174°; C7-C8-O9-C10 74°; C8-O9-C10-C11 -176°; O9-C10-C11-O12 61°; C10-C11-O12-H36 -50°	3.1
3	C1-Si2-C5-C6 -177°; C7-C8-O9-C10 157°; C8-O9-C10-C11 -87°; O9-C10-C11-O12 -55°; C10-C11-O12-H36 42°; hydrogen bond O12-H···O9 2.26 Å	6.8
4	C1-Si2-C5-C6 -56°; C7-C8-O9-C10 172°; C8-O9-C10-C11 -166°; O9-C10-C11-O12 74°; C10-C11-O12-H36 -164°	13.9
5	C1-Si2-C5-C6 64°; C7-C8-O9-C10 166°; C8-O9-C10-C11 171°; O9-C10-C11-O12 -76°; C10-C11-O12-H36 165°	14.3

C[Si](C)(C)[C@H]1CC[C@@H](OCCO)[C@H]2CC[C@H]21

conformer	shape	energy above the lowest (kJ/mol)
1	C1-Si2-C5-C6 64°; C7-C8-O9-C10 -68°; C8-O9-C10-C11 -175°; O9-C10-C11-O12 -61°; C10-C11-O12-H36 53°	0.0
2	C1-Si2-C5-C6 175°; C7-C8-O9-C10 -175°; C8-O9-C10-C11 176°; O9-C10-C11-O12 60°; C10-C11-O12-H36 -50°	6.0
3	C1-Si2-C5-C6 64°; C7-C8-O9-C10 -70°; C8-O9-C10-C11 176°; O9-C10-C11-O12 -72°; C10-C11-O12-H36 169°	10.3
4	C1-Si2-C5-C6 -173°; C7-C8-O9-C10 -67°; C8-O9-C10-C11 178°; O9-C10-C11-O12 -61°; C10-C11-O12-H36 51°	11.2
5	C1-Si2-C5-C6 52°; C7-C8-O9-C10 -156°; C8-O9-C10-C11 88°; O9-C10-C11-O12 56°; C10-C11-O12-H36 -43°; hydrogen bond O12-H···O9 2.26 Å	11.3

C[Si](C)(C)[C@@H]1CC[C@H](Oc2cc[nH]c2)CC1

conformer	shape	energy above the lowest (kJ/mol)
1	C1-Si2-C5-C6 -180°; C7-C8-O9-C10 163°; C8-O9-C10-C11 176°; Si2 on C5 equatorial; O9 on C8 axial	0.0
2	C1-Si2-C5-C6 180°; C7-C8-O9-C10 76°; C8-O9-C10-C11 -176°; Si2 on C5 equatorial; O9 on C8 axial	0.0
3	C1-Si2-C5-C6 -175°; C7-C8-O9-C10 162°; C8-O9-C10-C11 179°; Si2 on C5 equatorial; O9 on C8 axial	0.1
4	C1-Si2-C5-C6 -55°; C7-C8-O9-C10 175°; C8-O9-C10-C11 -35°; Si2 on C5 equatorial; O9 on C8 axial	1.4
5	C1-Si2-C5-C6 -178°; C7-C8-O9-C10 66°; C8-O9-C10-C11 -110°; Si2 on C5 equatorial; O9 on C8 axial	4.5

C[Si](C)(C)[C@H]1CC[C@H](S(=O)(=O)C2CCOCC2)C[C@H]1[N+](=O)[O-]

conformer	shape	energy above the lowest (kJ/mol)
1	C1-Si2-C5-C6 -83°; C7-C8-S9-O10 -59°; C8-S9-C12-C13 56°; C18-C19-N20-O21 -159°; Si2 on C5 axial; S9 on C8 axial; N20 on C19 equatorial; S9 on C12 equatorial	0.0
2	C1-Si2-C5-C6 156°; C7-C8-S9-O10 -12°; C8-S9-C12-C13 -59°; C18-C19-N20-O21 -160°; Si2 on C5 axial; S9 on C8 axial; N20 on C19 equatorial; S9 on C12 equatorial	4.9
3	C1-Si2-C5-C6 -178°; C7-C8-S9-O10 180°; C8-S9-C12-C13 179°; C18-C19-N20-O21 -128°	5.8
4	C1-Si2-C5-C6 39°; C7-C8-S9-O10 57°; C8-S9-C12-C13 -42°; C18-C19-N20-O21 22°; Si2 on C5 axial; S9 on C8 axial; N20 on C19 equatorial; S9 on C12 equatorial	6.2

C[Si](C)(C)[C@H]1CC[C@H](Sc2cccnn2)c2cnoc2O1

conformer	shape	energy above the lowest (kJ/mol)
1	C1-Si2-C5-C6 55°; C7-C8-S9-C10 162°; C8-S9-C10-C11 174°	0.0
2	C1-Si2-C5-C6 175°; C7-C8-S9-C10 74°; C8-S9-C10-C11 -178°	0.4
3	C1-Si2-C5-C6 171°; C7-C8-S9-C10 76°; C8-S9-C10-C11 180°	0.4
4	C1-Si2-C5-C6 -63°; C7-C8-S9-C10 77°; C8-S9-C10-C11 -178°	8.3